**Computed vibrations (gas phase, harmonic)**

O/N=C/[C@H]1CCCc2ccccc2[C@@H]1OC#Cn1ncnn1, C15H15N5O2:

Frequencies (harmonic, cm-1): 10, 23, 27, 40, 56, 61, 90, 125, 136, 157, 184, 201, 244, 272, 297, 323, 338, 350, 376, 408, 419, 428, 454, 473, 481, 498, 541, 564, 584, 612, 641, 685, 703, 713, 724, 763, 783, 828, 841, 883, 890, 894, 922, 950, 955, 969, 973, 993, 997, 1004, 1026, 1038, 1064, 1086, 1117, 1124, 1135, 1145, 1162, 1180, 1180, 1206, 1217, 1236, 1243, 1265, 1270, 1282, 1300, 1313, 1317, 1336, 1350, 1359, 1384, 1389, 1408, 1413, 1450, 1485, 1487, 1491, 1497, 1500, 1505, 1534, 1630, 1654, 1698, 2392, 3032, 3040, 3044, 3060, 3071, 3077, 3090, 3093, 3127, 3174, 3177, 3195, 3210, 3296, 3842
Zero-point energy: 761.3 kJ/mol
Entropy at 298.15 K (vibrations below 60 cm^-1 counted as 60): 597.9 J/(mol K)
Rotational constants (GHz): 0.481, 0.156, 0.148

O/N=C\[C@H]1CCCc2ccccc2[C@H]1OC#Cn1ncnn1, C15H15N5O2:

Frequencies (harmonic, cm-1): 11, 23, 28, 54, 57, 62, 93, 124, 132, 146, 166, 208, 235, 291, 316, 332, 350, 370, 385, 413, 423, 447, 461, 481, 494, 512, 558, 573, 589, 650, 672, 685, 710, 713, 739, 762, 777, 844, 866, 875, 889, 894, 896, 906, 925, 960, 968, 988, 997, 1003, 1026, 1054, 1078, 1082, 1109, 1125, 1131, 1146, 1149, 1179, 1179, 1193, 1218, 1238, 1244, 1265, 1279, 1285, 1311, 1313, 1333, 1334, 1345, 1359, 1383, 1385, 1392, 1403, 1427, 1486, 1488, 1491, 1494, 1500, 1505, 1534, 1630, 1654, 1703, 2393, 3028, 3033, 3041, 3058, 3075, 3083, 3090, 3091, 3174, 3176, 3177, 3194, 3209, 3296, 3843
Zero-point energy: 762.4 kJ/mol
Entropy at 298.15 K (vibrations below 60 cm^-1 counted as 60): 595.9 J/(mol K)
Rotational constants (GHz): 0.379, 0.184, 0.155

O/N=C/[C@H]1CCCc2nc(O)oc2C1, C9H12N2O3:

Frequencies (harmonic, cm-1): 50, 58, 95, 139, 189, 191, 237, 269, 283, 321, 329, 370, 400, 420, 425, 443, 463, 537, 618, 631, 692, 745, 767, 813, 833, 853, 900, 929, 953, 965, 988, 1030, 1056, 1078, 1103, 1119, 1152, 1185, 1197, 1220, 1246, 1269, 1285, 1294, 1304, 1330, 1356, 1382, 1394, 1411, 1426, 1441, 1480, 1486, 1492, 1497, 1506, 1663, 1701, 1708, 3004, 3019, 3020, 3030, 3040, 3064, 3078, 3092, 3102, 3105, 3827, 3844
Zero-point energy: 555.9 kJ/mol
Entropy at 298.15 K (vibrations below 60 cm^-1 counted as 60): 463.0 J/(mol K)
Rotational constants (GHz): 1.281, 0.379, 0.300

O/N=C/C1CCN([C@H](O)n2ncnn2)CC1, C8H14N6O2:

Frequencies (harmonic, cm-1): 34, 36, 57, 80, 89, 164, 169, 199, 237, 246, 260, 291, 338, 355, 397, 408, 422, 431, 475, 493, 558, 612, 666, 712, 720, 794, 813, 830, 878, 896, 938, 968, 972, 996, 1013, 1022, 1044, 1049, 1119, 1129, 1135, 1159, 1162, 1185, 1199, 1201, 1220, 1240, 1265, 1284, 1301, 1305, 1313, 1323, 1336, 1365, 1377, 1383, 1391, 1402, 1418, 1433, 1444, 1450, 1481, 1485, 1493, 1497, 1512, 1704, 2952, 2966, 3036, 3038, 3047, 3082, 3093, 3096, 3103, 3107, 3118, 3296, 3763, 3845
Zero-point energy: 645.5 kJ/mol
Entropy at 298.15 K (vibrations below 60 cm^-1 counted as 60): 508.7 J/(mol K)
Rotational constants (GHz): 1.244, 0.235, 0.224